Conformers (computed, isolated molecules, atoms numbered as in the SMILES, hydrogens last, ±0.4 kJ/mol):

**ON[C@@H]1C[C@]23CN[C@H]2CCC[C@@H]3CN1**

conformer	shape	ΔE (kJ/mol)
1	H15-O1-N2-C3 -87°; O1-N2-C3-C4 -164°	0.0
2	H15-O1-N2-C3 125°; O1-N2-C3-C4 -72°	0.8
3	H15-O1-N2-C3 50°; O1-N2-C3-C4 79°; hydrogen bond O1-H···N14 2.14 Å	1.8
4	H15-O1-N2-C3 -129°; O1-N2-C3-C4 -167°	1.9
5	H15-O1-N2-C3 -124°; O1-N2-C3-C4 -59°	3.9

**ON[C@@H]1C[C@@H]2C[C@@H](CCCc3ncoc3F)O[C@@]2(NO)[C@H](F)N1**

conformer	shape	ΔE (kJ/mol)
1	H24-O1-N2-C3 125°; O1-N2-C3-C4 178°; C6-C7-C8-C9 -73°; C7-C8-C9-C10 171°; C8-C9-C10-C11 -65°	0.0
2	H24-O1-N2-C3 -104°; O1-N2-C3-C4 -179°; C6-C7-C8-C9 56°; C7-C8-C9-C10 178°; C8-C9-C10-C11 -67°	3.7
3	H24-O1-N2-C3 123°; O1-N2-C3-C4 -179°; C6-C7-C8-C9 169°; C7-C8-C9-C10 57°; C8-C9-C10-C11 58°; hydrogen bond N2-H···O20 2.09 Å	6.1
4	H24-O1-N2-C3 124°; O1-N2-C3-C4 58°; C6-C7-C8-C9 -176°; C7-C8-C9-C10 -72°; C8-C9-C10-C11 -59°; N2 on C3 equatorial; C6 on C5 equatorial; O17 on C18 equatorial; N19 on C18 axial; F22 on C21 equatorial	10.3
5	H24-O1-N2-C3 -40°; O1-N2-C3-C4 -178°; C6-C7-C8-C9 175°; C7-C8-C9-C10 177°; C8-C9-C10-C11 -67°; N2 on C3 equatorial; C6 on C5 equatorial; O17 on C18 equatorial; N19 on C18 axial; F22 on C21 equatorial; hydrogen bond O1-H···N23 2.15 Å; hydrogen bond N23-H···O20 2.05 Å	17.8

**ON[C@@H]1C[C@@H]2C[C@@H](CCCc3ncoc3F)O[C@]2(NO)[C@H](F)N1**

conformer	shape	ΔE (kJ/mol)
1	H24-O1-N2-C3 123°; O1-N2-C3-C4 44°; C6-C7-C8-C9 171°; C7-C8-C9-C10 -179°; C8-C9-C10-C11 60°; hydrogen bond O20-H···N12 2.10 Å	0.0
2	H24-O1-N2-C3 -125°; O1-N2-C3-C4 -59°; C6-C7-C8-C9 178°; C7-C8-C9-C10 -180°; C8-C9-C10-C11 -65°	3.7
3	H24-O1-N2-C3 125°; O1-N2-C3-C4 179°; C6-C7-C8-C9 178°; C7-C8-C9-C10 179°; C8-C9-C10-C11 -67°	9.2
4	H24-O1-N2-C3 -124°; O1-N2-C3-C4 -51°; C6-C7-C8-C9 -74°; C7-C8-C9-C10 180°; C8-C9-C10-C11 63°; N2 on C3 axial; C6 on C5 axial; O17 on C18 equatorial; N19 on C18 axial; F22 on C21 axial	10.9
5	H24-O1-N2-C3 -49°; O1-N2-C3-C4 177°; C6-C7-C8-C9 -84°; C7-C8-C9-C10 67°; C8-C9-C10-C11 58°; hydrogen bond O1-H···N23 2.17 Å	16.5

**ON[C@@H]1C[C@@H]2C[C@H](CCCc3ncoc3F)O[C@]2(NO)[C@H](F)N1**

conformer	shape	ΔE (kJ/mol)
1	H24-O1-N2-C3 -126°; O1-N2-C3-C4 -59°; C6-C7-C8-C9 -172°; C7-C8-C9-C10 -57°; C8-C9-C10-C11 -59°	0.0
2	H24-O1-N2-C3 121°; O1-N2-C3-C4 175°; C6-C7-C8-C9 64°; C7-C8-C9-C10 179°; C8-C9-C10-C11 63°	2.7
3	H24-O1-N2-C3 138°; O1-N2-C3-C4 -73°; C6-C7-C8-C9 -77°; C7-C8-C9-C10 62°; C8-C9-C10-C11 54°; hydrogen bond O1-H···N12 1.98 Å	5.8
4	H24-O1-N2-C3 99°; O1-N2-C3-C4 45°; C6-C7-C8-C9 -179°; C7-C8-C9-C10 177°; C8-C9-C10-C11 -62°; hydrogen bond O20-H···O17 2.15 Å	11.8
5	H24-O1-N2-C3 -121°; O1-N2-C3-C4 -175°; C6-C7-C8-C9 -172°; C7-C8-C9-C10 -56°; C8-C9-C10-C11 -56°	14.9

**ON[C@@H]1C[C@@H]2CCC[C@@]2(NO)[C@H]1Oc1cnsc1**

conformer	shape	ΔE (kJ/mol)
1	H19-O1-N2-C3 127°; O1-N2-C3-C4 -71°; C8-C9-N10-O11 74°; C9-N10-O11-H32 -125°; C9-C12-O13-C14 -85°	0.0
2	H19-O1-N2-C3 -127°; O1-N2-C3-C4 -173°; C8-C9-N10-O11 76°; C9-N10-O11-H32 -123°; C9-C12-O13-C14 -168°	5.6
3	H19-O1-N2-C3 128°; O1-N2-C3-C4 -71°; C8-C9-N10-O11 74°; C9-N10-O11-H32 -124°; C9-C12-O13-C14 -83°	6.2
4	H19-O1-N2-C3 -125°; O1-N2-C3-C4 -52°; C8-C9-N10-O11 78°; C9-N10-O11-H32 -125°; C9-C12-O13-C14 -84°	10.2
5	H19-O1-N2-C3 -131°; O1-N2-C3-C4 72°; C8-C9-N10-O11 72°; C9-N10-O11-H32 -122°; C9-C12-O13-C14 -176°; hydrogen bond N10-H···O1 2.18 Å	11.7

**ON[C@@H]1C[C@H]2CCC[C@@]2(NO)[C@@H]1Oc1cnsc1**

conformer	shape	ΔE (kJ/mol)
1	H19-O1-N2-C3 127°; O1-N2-C3-C4 -179°; C8-C9-N10-O11 74°; C9-N10-O11-H32 -125°; C9-C12-O13-C14 122°	0.0
2	H19-O1-N2-C3 128°; O1-N2-C3-C4 175°; C8-C9-N10-O11 72°; C9-N10-O11-H32 -128°; C9-C12-O13-C14 132°	2.0
3	H19-O1-N2-C3 126°; O1-N2-C3-C4 -75°; C8-C9-N10-O11 72°; C9-N10-O11-H32 -127°; C9-C12-O13-C14 142°	10.0
4	H19-O1-N2-C3 -123°; O1-N2-C3-C4 -54°; C8-C9-N10-O11 -51°; C9-N10-O11-H32 -127°; C9-C12-O13-C14 175°	12.3
5	H19-O1-N2-C3 117°; O1-N2-C3-C4 39°; C8-C9-N10-O11 74°; C9-N10-O11-H32 -129°; C9-C12-O13-C14 133°	13.0